Effects of one substituent (computed, gas phase, 298.15 K, machine-learned potential, ±0.02 eV)

Bond dissociation enthalpy:

substituent: molecule; product; bond dissociation enthalpy (eV)
- tert-butyl: CC(C)(C)c1ccc2nc(C3CC3)[nH]c2c1; CC(C)(C)c1[c]cc2nc(C3CC3)[nH]c2c1 + [H]; 4.839
- ethynyl: C#Cc1ccc2nc(C3CC3)[nH]c2c1; C#Cc1[c]cc2nc(C3CC3)[nH]c2c1 + [H]; 4.952
- cyano: N#Cc1ccc2nc(C3CC3)[nH]c2c1; N#Cc1[c]cc2nc(C3CC3)[nH]c2c1 + [H]; 4.975
- methoxy: COc1ccc2nc(C3CC3)[nH]c2c1; COc1[c]cc2nc(C3CC3)[nH]c2c1 + [H]; 4.897
- chloro: Clc1ccc2nc(C3CC3)[nH]c2c1; Clc1[c]cc2nc(C3CC3)[nH]c2c1 + [H]; 4.972
- amino: Nc1ccc2nc(C3CC3)[nH]c2c1; Nc1[c]cc2nc(C3CC3)[nH]c2c1 + [H]; 4.920
- mercapto: Sc1ccc2nc(C3CC3)[nH]c2c1; Sc1[c]cc2nc(C3CC3)[nH]c2c1 + [H]; 4.904
- trifluoromethyl: FC(F)(F)c1ccc2nc(C3CC3)[nH]c2c1; FC(F)(F)c1[c]cc2nc(C3CC3)[nH]c2c1 + [H]; 4.958

- carboxy: O=C(O)CC(CO)C1CCC1; [CH2]C(=O)O + OC[CH]C1CCC1; 3.740
- chloro: OCC(CCl)C1CCC1; OC[CH]C1CCC1 + [CH2]Cl; 3.836
- H: CC(CO)C1CCC1; [CH3] + OC[CH]C1CCC1; 3.841
- 4-methylphenyl: Cc1ccc(CC(CO)C2CCC2)cc1; [CH2]c1ccc(C)cc1 + OC[CH]C1CCC1; 3.327
- dimethylphosphino: CP(C)CC(CO)C1CCC1; [CH2]P(C)C + OC[CH]C1CCC1; 3.606
- 2-thienyl: OCC(Cc1cccs1)C1CCC1; OC[CH]C1CCC1 + [CH2]c1cccs1; 3.247
- cyclobutyl: OCC(CC1CCC1)C1CCC1; OC[CH]C1CCC1 + [CH2]C1CCC1; 3.770
- isopropenyl: C=C(C)CC(CO)C1CCC1; [CH2]C(=C)C + OC[CH]C1CCC1; 3.307

Deprotonation enthalpy:

substituent: molecule; product; deprotonation enthalpy (eV)
- methylsulfonyl: CS(=O)(=O)c1cc(C#N)[nH]n1; CS(=O)(=O)c1cc(C#N)[n-]n1; 13.705
- phenyl: N#Cc1cc(-c2ccccc2)n[nH]1; N#Cc1cc(-c2ccccc2)n[n-]1; 14.257
- bromo: N#Cc1cc(Br)n[nH]1; N#Cc1cc(Br)n[n-]1; 14.073
- hydroxy: N#Cc1cc(O)n[nH]1; N#Cc1cc(O)n[n-]1; 14.410
- methoxycarbonyl: COC(=O)c1cc(C#N)[nH]n1; COC(=O)c1cc(C#N)[n-]n1; 14.071
- fluoro: N#Cc1cc(F)n[nH]1; N#Cc1cc(F)n[n-]1; 14.209
- H: N#Cc1ccn[nH]1; N#Cc1ccn[n-]1; 14.477
- amino: N#Cc1cc(N)n[nH]1; N#Cc1cc(N)n[n-]1; 14.567